Geometry of Oc1cc(O[C@H]2C[C@H](N(O)C(F)F)[C@H]3C[C@H]32)cc(Cl)n1, C12H13ClF2N2O3 (calculated, gas phase, Å, at the energy minimum)

33
Oc1cc(O[C@H]2C[C@H](N(O)C(F)F)[C@H]3C[C@H]32)cc(Cl)n1
O -3.3832 -0.7286 4.7301
C -2.2562 -0.4843 4.0357
C -2.2859 -0.6087 2.6570
C -1.1087 -0.3503 1.9628
O -1.1646 -0.4901 0.6265
C 0.0125 -0.2001 -0.1410
C -0.2424 -0.7166 -1.5589
C 0.5056 0.2410 -2.5047
N 1.8633 -0.1730 -2.8690
O 2.5263 -0.6637 -1.7084
C 1.9303 -1.1655 -3.8785
F 1.4537 -2.3840 -3.5005
F 3.2177 -1.3606 -4.2200
C 0.5762 1.5454 -1.7434
C -0.7001 2.0326 -1.1229
C 0.2921 1.2766 -0.2873
C 0.0379 0.0206 2.6731
C -0.0855 0.1010 4.0499
Cl 1.3123 0.5551 4.9684
N -1.1837 -0.1361 4.7431
H -3.1603 -0.5936 5.6578
H -3.1861 -0.8980 2.1394
H 0.8625 -0.7141 0.3053
H -1.3127 -0.6658 -1.7543
H 0.0703 -1.7482 -1.6796
H -0.0216 0.3572 -3.4540
H 3.3459 -0.1630 -1.7001
H 1.3649 -0.8316 -4.7459
H 1.3201 2.2656 -2.0488
H -1.6302 1.5459 -1.3793
H -0.7785 3.0935 -0.9449
H 0.8272 1.8031 0.4876
H 0.9812 0.2384 2.2048

Rotational constants (GHz): 0.618, 0.129, 0.121